## Computed conformers (gas phase, atoms numbered as in the SMILES, hydrogens last, from a machine-learned potential, ±0.1 kcal/mol)

### C=C(CO/C=C\OC)C1CCC1

conformer: shape | energy above the lowest (kcal/mol)
1: C1-C2-C3-O4 14°; C2-C3-O4-C5 73°; C3-O4-C5-C6 2°; C5-C6-O7-C8 -135°; C1-C2-C9-C10 11° | 0.00
2: C1-C2-C3-O4 127°; C2-C3-O4-C5 175°; C3-O4-C5-C6 154°; C5-C6-O7-C8 -11°; C1-C2-C9-C10 119° | 0.73
3: C1-C2-C3-O4 128°; C2-C3-O4-C5 175°; C3-O4-C5-C6 152°; C5-C6-O7-C8 -12°; C1-C2-C9-C10 0° | 0.98
4: C1-C2-C3-O4 125°; C2-C3-O4-C5 167°; C3-O4-C5-C6 12°; C5-C6-O7-C8 154°; C1-C2-C9-C10 120° | 1.07
5: C1-C2-C3-O4 -3°; C2-C3-O4-C5 -79°; C3-O4-C5-C6 -178°; C5-C6-O7-C8 5°; C1-C2-C9-C10 116° | 1.09

### C=C(CO/C=C/OC)CC(=O)O

1: C1-C2-C3-O4 -129°; C2-C3-O4-C5 -179°; C3-O4-C5-C6 1°; C5-C6-O7-C8 1°; C1-C2-C9-C10 -117° | 0.00
2: C1-C2-C3-O4 146°; C2-C3-O4-C5 -73°; C3-O4-C5-C6 2°; C5-C6-O7-C8 1°; C1-C2-C9-C10 120° | 0.10
3: C1-C2-C3-O4 138°; C2-C3-O4-C5 168°; C3-O4-C5-C6 133°; C5-C6-O7-C8 2°; C1-C2-C9-C10 124° | 0.23
4: C1-C2-C3-O4 135°; C2-C3-O4-C5 167°; C3-O4-C5-C6 133°; C5-C6-O7-C8 2°; C1-C2-C9-C10 121° | 0.24
5: C1-C2-C3-O4 12°; C2-C3-O4-C5 80°; C3-O4-C5-C6 -9°; C5-C6-O7-C8 -1°; C1-C2-C9-C10 117° | 1.66

### C=C(CO/C=C\OC)CC(=O)O

1: C1-C2-C3-O4 134°; C2-C3-O4-C5 -68°; C3-O4-C5-C6 137°; C5-C6-O7-C8 -176°; C1-C2-C9-C10 119° | 0.00
2: C1-C2-C3-O4 -137°; C2-C3-O4-C5 67°; C3-O4-C5-C6 -159°; C5-C6-O7-C8 3°; C1-C2-C9-C10 -127° | 0.21
3: C1-C2-C3-O4 138°; C2-C3-O4-C5 -64°; C3-O4-C5-C6 -25°; C5-C6-O7-C8 147°; C1-C2-C9-C10 120° | 0.27
4: C1-C2-C3-O4 131°; C2-C3-O4-C5 166°; C3-O4-C5-C6 22°; C5-C6-O7-C8 -146°; C1-C2-C9-C10 118° | 0.93
5: C1-C2-C3-O4 -4°; C2-C3-O4-C5 83°; C3-O4-C5-C6 -5°; C5-C6-O7-C8 144°; C1-C2-C9-C10 -104° | 1.36

### C=C(CO/C=C/OC)Cc1ccccc1

1: C1-C2-C3-O4 128°; C2-C3-O4-C5 177°; C3-O4-C5-C6 0°; C5-C6-O7-C8 0°; C1-C2-C9-C10 120° | 0.00
2: C1-C2-C3-O4 130°; C2-C3-O4-C5 164°; C3-O4-C5-C6 135°; C5-C6-O7-C8 2°; C1-C2-C9-C10 123° | 0.25
3: C1-C2-C3-O4 -125°; C2-C3-O4-C5 -178°; C3-O4-C5-C6 -1°; C5-C6-O7-C8 0°; C1-C2-C9-C10 -1° | 0.81

### C=C(CO/C=C/OC)Oc1ccccc1

1: C1-C2-C3-O4 1°; C2-C3-O4-C5 -179°; C3-O4-C5-C6 0°; C5-C6-O7-C8 0°; C1-C2-O9-C10 3° | 0.00
2: C1-C2-C3-O4 114°; C2-C3-O4-C5 177°; C3-O4-C5-C6 3°; C5-C6-O7-C8 0°; C1-C2-O9-C10 -12° | 0.54
3: C1-C2-C3-O4 112°; C2-C3-O4-C5 89°; C3-O4-C5-C6 142°; C5-C6-O7-C8 3°; C1-C2-O9-C10 -11° | 0.80
4: C1-C2-C3-O4 123°; C2-C3-O4-C5 174°; C3-O4-C5-C6 4°; C5-C6-O7-C8 1°; C1-C2-O9-C10 137° | 1.75
5: C1-C2-C3-O4 -127°; C2-C3-O4-C5 -143°; C3-O4-C5-C6 -135°; C5-C6-O7-C8 -2°; C1-C2-O9-C10 -147° | 1.93

### C=C(CO/C=C/OC)[S@@](C)=O

1: C1-C2-C3-O4 113°; C2-C3-O4-C5 -67°; C3-O4-C5-C6 -136°; C5-C6-O7-C8 -2°; C1-C2-S9-C10 -114° | 0.00
2: C1-C2-C3-O4 124°; C2-C3-O4-C5 179°; C3-O4-C5-C6 0°; C5-C6-O7-C8 0°; C1-C2-S9-C10 -106° | 0.25
3: C1-C2-C3-O4 -119°; C2-C3-O4-C5 -121°; C3-O4-C5-C6 -139°; C5-C6-O7-C8 -2°; C1-C2-S9-C10 98° | 0.60
4: C1-C2-C3-O4 -139°; C2-C3-O4-C5 -176°; C3-O4-C5-C6 -1°; C5-C6-O7-C8 0°; C1-C2-S9-C10 -122° | 0.79
5: C1-C2-C3-O4 -101°; C2-C3-O4-C5 -179°; C3-O4-C5-C6 1°; C5-C6-O7-C8 0°; C1-C2-S9-C10 111° | 1.21